Calculated bond strengths (isolated molecules, 298.15 K, ±0.4 kcal/mol):

C=CC(C)CC:

bond	radicals formed	bond dissociation enthalpy (kcal/mol)
C-C	[CH]=C + C[CH]CC	99.1
C-C	C=C[CH]CC + [CH3]	75.1
C-C	C=C[CH]C + [CH2]C	73.1
C-C	[CH2]C(C)C=C + [CH3]	90.0
C-H	[CH]=CC(C)CC + [H]	111.3
C-H	C=[C]C(C)CC + [H]	107.8
C-H	C=C[C](C)CC + [H]	83.4
C-H	[CH2]C(C=C)CC + [H]	101.9
C-H	C=CC(C)[CH]C + [H]	98.9
C-H	[CH2]CC(C)C=C + [H]	101.2

C=CCCC=NO:

bond	radicals formed	bond dissociation enthalpy (kcal/mol)
C-C	[CH]=C + [CH2]CC=NO	100.4
C-C	[CH2]C=C + [CH2]C=NO	60.2
C-C	[CH2]CC=C + [CH]=NO	97.0
N-O	C=CCCC=[N] + [OH]	61.5
C-H	[CH]=CCCC=NO + [H]	111.3
C-H	C=[C]CCC=NO + [H]	108.1
C-H	C=C[CH]CC=NO + [H]	85.7
C-H	C=CC[CH]C=NO + [H]	85.0
C-H	C=CCC[C]=NO + [H]	103.7
O-H	C=CCCC=N[O] + [H]	84.2

C#CC1C=CC=C1:

bond	radicals formed	bond dissociation enthalpy (kcal/mol)
C-C	[C]#C + [CH]1C=CC=C1	104.5
C-H	[C]#CC1C=CC=C1 + [H]	133.4
C-H	C#C[C]1C=CC=C1 + [H]	72.8
C-H	C#CC1[C]=CC=C1 + [H]	117.2
C-H	C#CC1C=[C]C=C1 + [H]	115.6

COCCC(=O)N=[N+]=[N-]:

bond	radicals formed	bond dissociation enthalpy (kcal/mol)
C-O	[CH3] + [N-]=[N+]=NC(=O)CC[O]	84.3
C-O	C[O] + [CH2]CC(=O)N=[N+]=[N-]	85.6
C-C	[CH2]OC + [CH2]C(=O)N=[N+]=[N-]	82.1
C-C	[CH2]COC + [N-]=[N+]=N[C]=O	90.7
C-N	COCC[C]=O + [N]=[N+]=[N-]	78.7
C-H	[CH2]OCCC(=O)N=[N+]=[N-] + [H]	96.6
C-H	CO[CH]CC(=O)N=[N+]=[N-] + [H]	95.5
C-H	COC[CH]C(=O)N=[N+]=[N-] + [H]	94.0

C=CCC=CCl:

bond	radicals formed	bond dissociation enthalpy (kcal/mol)
C-C	[CH]=C + [CH2]C=CCl	84.4
C-C	[CH2]C=C + [CH]=CCl	87.5
C-Cl	[CH]=CCC=C + [Cl]	95.5
C-H	[CH]=CCC=CCl + [H]	111.7
C-H	C=[C]CC=CCl + [H]	108.2
C-H	C=C[CH]C=CCl + [H]	74.7
C-H	C=CC[C]=CCl + [H]	108.8
C-H	C=CCC=[C]Cl + [H]	109.1

N#CCC(=O)CC(=O)O:

bond	radicals formed	bond dissociation enthalpy (kcal/mol)
C-C	[C]#N + [CH2]C(=O)CC(=O)O	113.1
C-C	[CH2]C#N + O=[C]CC(=O)O	76.6
C-C	N#CC[C]=O + [CH2]C(=O)O	81.2
C-C	[CH2]C(=O)CC#N + O=[C]O	85.0
C-O	N#CCC(=O)C[C]=O + [OH]	109.8
C-H	N#C[CH]C(=O)CC(=O)O + [H]	90.3
C-H	N#CCC(=O)[CH]C(=O)O + [H]	94.2
O-H	N#CCC(=O)CC([O])=O + [H]	112.3